Proton affinities (calculated, gas phase, 298.15 K, ±1.9 kJ/mol):

**C=Cc1cc(Br)on1**

| ion formed | atom | proton affinity (kJ/mol) |
| --- | --- | --- |
| C=Cc1cc(Br)o[nH+]1 | N | 860 |

**C#CCCCCCCO**

| ion formed | atom | proton affinity (kJ/mol) |
| --- | --- | --- |
| C#CCCCCCC[OH2+] | O | 839 |

**C=CCC#CCC=O**

| ion formed | atom | proton affinity (kJ/mol) |
| --- | --- | --- |
| C=CCC#CCC=[OH+] | O | 811 |

**CCCC(O)SC**

| ion formed | atom | proton affinity (kJ/mol) |
| --- | --- | --- |
| CCCC(O)[SH+]C | S | 844 |

**C#CCSCC=O**

| ion formed | atom | proton affinity (kJ/mol) |
| --- | --- | --- |
| C#CCSCC=[OH+] | O | 821 |
| C#CC[SH+]CC=O | S | 818 |